Deprotonation enthalpy by substituent (computed, isolated molecules, 298.15 K, ±0.02 eV)

substituent: molecule; product; deprotonation enthalpy (eV)
- methylsulfonyl: C#CCC(O)CS(C)(=O)=O; C#CCC(O)[CH-]S(C)(=O)=O; 15.565
- carboxy: C#CCC(O)CC(=O)O; C#CCC(O)[CH-]C(=O)O; 15.527
- formyl: C#CCC(O)CC=O; C#CCC(O)[CH-]C=O; 15.241
- nitro: C#CCC(O)C[N+](=O)[O-]; C#CCC(O)[CH-][N+](=O)[O-]; 14.920
- carbamoyl: C#CCC(O)CC(N)=O; C#CCC(O)[CH-]C(N)=O; 15.791
- cyano: C#CCC(O)CC#N; C#CCC(O)[CH-]C#N; 15.694
- methoxycarbonyl: C#CCC(O)CC(=O)OC; C#CCC(O)[CH-]C(=O)OC; 15.673
- acetyl: C#CCC(O)CC(C)=O; C#CCC(O)[CH-]C(C)=O; 15.360